## Computed reaction enthalpies from bond strengths (gas phase, 298.15 K, bond dissociation enthalpies in kJ/mol, machine-learned potential, ±2 kJ/mol)

CC(=O)CCSCCO + OO → OCCSCO + CC(=O)CO
Broken: C-C in CC(=O)CCSCCO 323.5, O-O in OO 209.5
Formed: C-O in OCCSCO 374.0, C-O in CC(=O)CO 378.1
ΔH = 533.0 - 752.1 = -219.1 kJ/mol

NCC1C=CCC=C1 + O → NCO + C1=CCC=CC1
Broken: C-C in NCC1C=CCC=C1 246.3, O-H in O 496.4
Formed: C-O in NCO 386.6, C-H in C1=CCC=CC1 316.4
ΔH = 742.7 - 703.0 = 39.7 kJ/mol

C=CCC(=O)NCC=O + O → O=CCNO + C=CCC=O
Broken: N-C in C=CCC(=O)NCC=O 410.6, O-H in O 496.4
Formed: N-O in O=CCNO 259.9, C-H in C=CCC=O 371.7
ΔH = 907.0 - 631.6 = 275.4 kJ/mol